Enthalpies of isomers of C14H23N3O3S2, computed (isolated molecules, 298.15 K, machine-learned potential, ±0.3 kcal/mol)

isomer	relative enthalpy (kcal/mol)
Cc1nnc(S[C@]2(C(C)(C)C)[C@H](CO)COC[C@@H]2/C=N/O)s1	3.8
Cc1nnc(S[C@]2(C(C)(C)C)[C@H](CO)COC[C@H]2/C=N\O)s1	4.6
Cc1nnc(S[C@]2(C(C)(C)C)[C@H](CO)COC[C@H]2/C=N/O)s1	0.0
Cc1nnc(S[C@]2(C(C)(C)C)[C@H](CO)COC[C@@H]2/C=N\O)s1	3.5